Bond dissociation enthalpy by substituent, computed (gas phase, 298.15 K, from a machine-learned potential, ±0.4 kcal/mol)

substituent,molecule,product,bond dissociation enthalpy (kcal/mol)
aminomethyl,NCc1cccc(CCO)c1,NCc1c[c]ccc1 + [CH2]CO,104.0
hydroxymethyl,OCCc1cccc(CO)c1,[CH2]CO + OCc1c[c]ccc1,104.0
methyl,Cc1cccc(CCO)c1,Cc1c[c]ccc1 + [CH2]CO,104.0
ethyl,CCc1cccc(CCO)c1,CCc1c[c]ccc1 + [CH2]CO,104.0
dimethylamino,CN(C)c1cccc(CCO)c1,CN(C)c1c[c]ccc1 + [CH2]CO,104.1
acetyl,CC(=O)c1cccc(CCO)c1,CC(=O)c1c[c]ccc1 + [CH2]CO,104.1
vinyl,C=Cc1cccc(CCO)c1,C=Cc1c[c]ccc1 + [CH2]CO,104.2
phenyl,OCCc1cccc(-c2ccccc2)c1,[CH2]CO + [c]1cccc(-c2ccccc2)c1,104.2
fluoro,OCCc1cccc(F)c1,[CH2]CO + Fc1c[c]ccc1,104.3
acetamido,CC(=O)Nc1cccc(CCO)c1,CC(=O)Nc1c[c]ccc1 + [CH2]CO,104.4
trifluoromethyl,OCCc1cccc(C(F)(F)F)c1,[CH2]CO + FC(F)(F)c1c[c]ccc1,104.6
nitro,O=[N+]([O-])c1cccc(CCO)c1,O=[N+]([O-])c1c[c]ccc1 + [CH2]CO,104.7

substituent,molecule,product,bond dissociation enthalpy (kcal/mol)
H,O=CCC(=O)S,[CH]=O + [CH2]C(=O)S,76.4
methyl,CC(=O)CC(=O)S,C[C]=O + [CH2]C(=O)S,76.8
allyl,C=CCC(=O)CC(=O)S,C=CC[C]=O + [CH2]C(=O)S,77.1
chloromethyl,O=C(S)CC(=O)CCl,[CH2]C(=O)S + O=[C]CCl,77.7
phenyl,O=C(S)CC(=O)c1ccccc1,[CH2]C(=O)S + O=[C]c1ccccc1,78.0
cyano,N#CC(=O)CC(=O)S,N#C[C]=O + [CH2]C(=O)S,78.1
methoxy,COC(=O)CC(=O)S,CO[C]=O + [CH2]C(=O)S,86.0

substituent,molecule,product,bond dissociation enthalpy (kcal/mol)
4-nitrophenyl,CCC(O)Cc1ccc([N+](=O)[O-])cc1,CC[CH]O + [CH2]c1ccc([N+](=O)[O-])cc1,75.4
4-methylphenyl,CCC(O)Cc1ccc(C)cc1,CC[CH]O + [CH2]c1ccc(C)cc1,76.2
phenyl,CCC(O)Cc1ccccc1,CC[CH]O + [CH2]c1ccccc1,76.3
methylthio,CCC(O)CSC,CC[CH]O + [CH2]SC,81.3
formyl,CCC(O)CC=O,CC[CH]O + [CH2]C=O,82.2
amino,CCC(O)CN,CC[CH]O + [CH2]N,82.4
mercapto,CCC(O)CS,CC[CH]O + [CH2]S,82.8
tert-butyl,CCC(O)CC(C)(C)C,CC[CH]O + [CH2]C(C)(C)C,85.1
benzyl,CCC(O)CCc1ccccc1,CC[CH]O + [CH2]Cc1ccccc1,87.4
propargyl,C#CCCC(O)CC,C#CC[CH2] + CC[CH]O,88.3
trifluoromethyl,CCC(O)CC(F)(F)F,CC[CH]O + [CH2]C(F)(F)F,90.1
aminomethyl,CCC(O)CCN,CC[CH]O + [CH2]CN,90.1